Calculated conformers of O=C(Oc1cc(N/C=N\O)sn1)C1CCCCC1 (isolated molecules, atoms numbered as in the SMILES, hydrogens last, ±0.004 eV)

conformer,shape,energy above the lowest (eV)
1,O1-C2-O3-C4 0°; C2-O3-C4-C5 28°; C5-C6-N7-C8 -1°; C6-N7-C8-N9 180°; C8-N9-O10-H22 180°; C2 on C13 equatorial,0.000
2,O1-C2-O3-C4 -4°; C2-O3-C4-C5 -39°; C5-C6-N7-C8 179°; C6-N7-C8-N9 178°; C8-N9-O10-H22 180°,0.217
3,O1-C2-O3-C4 3°; C2-O3-C4-C5 -28°; C5-C6-N7-C8 -180°; C6-N7-C8-N9 -179°; C8-N9-O10-H22 180°,0.226
4,O1-C2-O3-C4 -3°; C2-O3-C4-C5 -2°; C5-C6-N7-C8 1°; C6-N7-C8-N9 179°; C8-N9-O10-H22 -180°,0.242
5,O1-C2-O3-C4 -1°; C2-O3-C4-C5 -42°; C5-C6-N7-C8 -2°; C6-N7-C8-N9 -180°; C8-N9-O10-H22 180°,0.256